Calculated vibrations (gas phase, harmonic)

**OCCc1nnc(Cl)o1, C4H5ClN2O2**

Harmonic vibrations (cm^-1): 41, 129, 159, 199, 259, 322, 389, 472, 533, 561, 669, 687, 711, 880, 942, 980, 1006, 1063, 1078, 1110, 1194, 1219, 1245, 1309, 1408, 1410, 1443, 1478, 1513, 1556, 1627, 3033, 3054, 3101, 3116, 3778
Zero-point energy: 62.4 kcal/mol
Entropy at 298.15 K (vibrations below 60 cm^-1 counted as 60): 377.1 J/(mol K)
Rotational constants (GHz): 5.177, 0.665, 0.606

**N[C@]1(F)OCC[C@H]1CN[C@](O)(Br)c1ccccc1, C12H16BrFN2O2**

Harmonic vibrations (cm^-1): 17, 30, 45, 49, 68, 89, 102, 128, 165, 195, 207, 221, 250, 269, 292, 317, 332, 380, 409, 423, 449, 454, 525, 540, 575, 610, 623, 634, 664, 696, 706, 712, 744, 782, 823, 848, 858, 868, 930, 939, 963, 968, 991, 999, 1009, 1016, 1019, 1052, 1073, 1102, 1115, 1128, 1144, 1166, 1175, 1202, 1213, 1224, 1245, 1255, 1283, 1297, 1320, 1330, 1337, 1356, 1359, 1392, 1406, 1420, 1452, 1486, 1500, 1515, 1518, 1539, 1541, 1635, 1645, 1654, 3009, 3050, 3066, 3074, 3100, 3113, 3134, 3173, 3187, 3198, 3210, 3227, 3516, 3555, 3610, 3832
Zero-point energy: 173.1 kcal/mol
Entropy at 298.15 K (vibrations below 60 cm^-1 counted as 60): 574.6 J/(mol K)
Rotational constants (GHz): 0.494, 0.194, 0.159